# Binding of pairs of molecules (calculated, isolated molecules, best geometry found, against the relaxed molecules far apart, machine-learned potential, ±0.4 kJ/mol)

pair	interaction energy (kJ/mol)	closest contact
benzene, c1ccccc1 with cyclopentadiene, C1=CCC=C1	-14.2	C···H 2.89 Å
O=C1C[C@@H](F)N1 with dimethylamine, CNC	-39.0	H···N 1.93 Å
O=CCC(=O)O with phenol, Oc1ccccc1	-42.7	H···O 1.84 Å
water, O with acetic acid, CC(=O)O	-43.3	O···H 1.80 Å